Calculated positions (Å) and forces (eV/Å, ±0.009), distorted molecules. Atoms in the order of the SMILES, hydrogens last

C=CCCC(=O)C[C@H](O)C1CCC1

Energy above the relaxed shape: 1.914 eV

Positions:
C1 -0.268 -0.729 5.258
C2 -0.708 -0.170 4.055
C3 -0.247 1.261 3.530
C4 0.486 1.243 2.270
C5 -0.372 0.743 1.145
O6 -1.568 0.750 1.170
C7 0.369 0.452 -0.152
C8 -0.542 0.338 -1.360
O9 -1.401 -0.667 -1.195
C10 0.303 0.124 -2.659
C11 1.033 -1.331 -2.817
C12 0.710 -1.252 -4.335
C13 -0.483 -0.247 -3.877
H14 -0.570 -1.651 5.505
H15 0.432 -0.187 5.915
H16 -1.426 -0.558 3.465
H17 0.351 1.722 4.379
H18 -1.140 1.806 3.422
H19 0.933 2.196 1.983
H20 1.412 0.444 2.331
H21 0.881 -0.562 0.038
H22 1.166 1.207 -0.327
H23 -1.067 1.277 -1.551
H24 -2.010 -0.413 -0.432
H25 1.053 0.896 -2.797
H26 0.493 -2.066 -2.289
H27 2.063 -1.374 -2.534
H28 1.466 -0.809 -4.932
H29 0.305 -2.230 -4.722
H30 -1.396 -0.744 -3.703
H31 -0.468 0.596 -4.688

Forces:
C1 0.428 4.585 -3.493
C2 3.793 2.358 3.570
C3 0.399 -1.556 3.989
C4 2.744 -2.899 -0.658
C5 1.795 1.349 -1.643
O6 -1.669 -0.378 0.561
C7 1.031 -1.023 0.474
C8 2.763 2.082 -1.276
O9 -3.316 -2.022 1.480
C10 0.150 -2.534 2.070
C11 0.288 2.579 -0.492
C12 -3.138 -1.625 1.983
C13 2.996 2.067 -4.274
H14 -1.139 -3.159 1.100
H15 -0.385 -0.379 -0.536
H16 -2.161 -1.885 -1.711
H17 -0.605 -0.382 -1.100
H18 -1.118 0.936 -0.134
H19 -0.103 -0.014 -0.026
H20 -1.977 1.990 -0.120
H21 -0.510 1.332 -0.528
H22 -0.368 -0.434 0.326
H23 -0.092 0.388 0.332
H24 1.234 -0.500 -1.443
H25 -0.189 0.258 -0.088
H26 -0.794 -0.875 0.372
H27 0.751 -0.056 0.214
H28 0.476 0.379 -0.502
H29 0.773 1.040 -0.094
H30 -0.969 -0.339 0.115
H31 -1.089 -1.281 1.531

Bond to hydrogen, length, relaxed length, force on H away from its neighbour:
C1–H14 1.001 1.080 3.524
C1–H15 1.102 1.082 -0.750
C2–H16 1.007 1.084 3.269
C3–H17 1.136 1.090 -1.295
C3–H18 1.052 1.091 1.448
C4–H19 1.091 1.094 -0.048
C4–H20 1.225 1.093 -2.799
C7–H21 1.152 1.095 -1.487
C7–H22 1.112 1.093 -0.610
C8–H23 1.093 1.097 0.320
O9–H24 1.009 0.963 -1.962
C10–H25 1.085 1.092 0.064
C11–H26 1.054 1.088 1.203
C11–H27 1.069 1.089 0.782
C12–H28 1.060 1.090 0.780
C12–H29 1.127 1.087 -1.148
C13–H30 1.054 1.087 1.018
C13–H31 1.170 1.089 -1.998

CC(C)CSC(=O)CC1CC1

Energy above the relaxed shape: 0.724 eV

Positions:
C1 -1.722 -1.527 -0.047
C2 -2.502 -0.479 -0.830
C3 -2.238 -0.599 -2.325
C4 -2.233 0.936 -0.321
S5 -0.447 1.453 -0.315
C6 0.099 1.199 1.126
O7 -0.575 0.798 2.043
C8 1.582 1.466 1.248
C9 2.324 0.154 1.335
C10 3.746 0.085 0.861
C11 2.653 -0.581 0.068
H12 -0.648 -1.397 -0.197
H13 -1.988 -2.528 -0.386
H14 -1.922 -1.454 1.021
H15 -3.570 -0.648 -0.657
H16 -1.178 -0.449 -2.540
H17 -2.515 -1.590 -2.687
H18 -2.806 0.140 -2.892
H19 -2.841 1.661 -0.862
H20 -2.449 1.019 0.744
H21 1.740 2.059 2.149
H22 1.934 2.036 0.387
H23 2.063 -0.452 2.192
H24 4.178 0.989 0.458
H25 4.432 -0.543 1.407
H26 2.605 -1.659 0.077
H27 2.355 -0.120 -0.863

Forces:
C1 -0.031 -0.004 0.026
C2 0.223 0.040 -0.033
C3 0.011 -0.003 -0.015
C4 0.582 -0.042 0.889
S5 -2.758 1.248 -7.474
C6 1.892 -0.772 4.702
O7 -0.453 -0.621 1.747
C8 0.310 -0.035 0.226
C9 0.006 0.017 0.040
C10 -0.013 -0.012 0.019
C11 -0.012 0.011 -0.025
H12 -0.003 -0.002 -0.001
H13 0.003 -0.005 -0.004
H14 0.014 0.005 -0.010
H15 -0.008 0.040 0.014
H16 0.003 0.003 0.000
H17 0.014 0.023 0.005
H18 0.002 -0.007 0.004
H19 0.419 0.175 -0.086
H20 -0.289 -0.098 0.002
H21 -0.007 0.006 -0.005
H22 0.070 0.016 0.001
H23 0.002 0.026 -0.025
H24 0.002 0.003 -0.008
H25 0.010 -0.005 -0.001
H26 -0.002 -0.004 0.003
H27 0.011 -0.003 0.007

Bond to hydrogen, length, relaxed length, force on H away from its neighbour:
C1–H12 1.092 1.092 -0.003
C1–H13 1.090 1.090 0.005
C1–H14 1.089 1.089 -0.012
C2–H15 1.095 1.095 0.004
C3–H16 1.092 1.092 0.003
C3–H17 1.091 1.091 -0.026
C3–H18 1.091 1.091 -0.008
C4–H19 1.090 1.090 -0.075
C4–H20 1.090 1.090 0.052
C8–H21 1.090 1.090 -0.002
C8–H22 1.091 1.091 0.030
C9–H23 1.082 1.082 -0.035
C10–H24 1.080 1.080 0.006
C10–H25 1.078 1.078 0.009
C11–H26 1.079 1.079 0.004
C11–H27 1.081 1.081 -0.010

C#CCNC(=O)Cc1ccco1

Energy above the relaxed shape: 0.142 eV

Positions:
C1 -1.946 -2.394 2.562
C2 -2.007 -1.257 2.170
C3 -2.076 0.115 1.676
N4 -1.156 0.298 0.570
C5 -0.901 1.542 0.108
O6 -1.401 2.538 0.601
C7 0.032 1.638 -1.095
C8 1.066 0.581 -1.211
C9 2.410 0.574 -1.034
C10 2.848 -0.770 -1.270
C11 1.737 -1.479 -1.570
O12 0.634 -0.675 -1.543
H13 -1.894 -3.392 2.918
H14 -1.819 0.818 2.468
H15 -3.097 0.348 1.368
H16 -0.769 -0.507 0.110
H17 0.515 2.609 -1.029
H18 -0.550 1.647 -1.916
H19 3.014 1.425 -0.771
H20 3.852 -1.150 -1.226
H21 1.560 -2.509 -1.818

Forces:
C1 0.003 -0.021 0.006
C2 -0.002 0.003 -0.002
C3 -0.017 0.012 0.009
N4 -0.004 -0.014 -0.006
C5 0.047 -0.007 0.083
O6 -0.020 0.002 -0.007
C7 1.958 -0.017 2.747
C8 0.069 0.004 0.056
C9 -0.018 0.010 -0.010
C10 -0.024 0.000 -0.012
C11 -0.003 -0.035 -0.004
O12 0.012 0.019 0.008
H13 -0.002 0.012 -0.006
H14 0.004 -0.001 -0.007
H15 0.006 0.000 0.003
H16 0.001 0.013 0.007
H17 0.038 -0.007 0.055
H18 -2.069 0.023 -2.931
H19 -0.001 -0.004 0.009
H20 0.020 -0.008 0.005
H21 0.000 0.015 -0.002

Bond to hydrogen, length, relaxed length, force on H away from its neighbour:
C1–H13 1.061 1.061 -0.013
C3–H14 1.090 1.090 -0.005
C3–H15 1.092 1.092 -0.006
N4–H16 1.005 1.005 -0.013
C7–H17 1.087 1.087 0.014
C7–H18 1.006 1.093 3.588
C9–H19 1.076 1.076 -0.002
C10–H20 1.074 1.074 0.022
C11–H21 1.074 1.074 -0.014

CC(=O)CCCc1ccc(C#N)cc1

Energy above the relaxed shape: 0.380 eV

Positions:
C1 2.023 -0.692 -2.622
C2 2.192 0.209 -1.426
O3 2.469 1.383 -1.543
C4 1.994 -0.439 -0.073
C5 1.904 0.538 1.089
C6 0.707 1.495 1.006
C7 -0.598 0.769 0.831
C8 -1.228 0.721 -0.413
C9 -2.408 0.010 -0.591
C10 -2.974 -0.667 0.488
C11 -4.193 -1.403 0.315
N12 -5.176 -2.000 0.178
C13 -2.359 -0.625 1.741
C14 -1.181 0.088 1.902
H15 2.354 -0.184 -3.522
H16 0.970 -0.957 -2.718
H17 2.576 -1.621 -2.485
H18 2.835 -1.123 0.071
H19 1.106 -1.076 -0.126
H20 2.816 1.132 1.132
H21 1.844 -0.036 2.015
H22 0.672 2.086 1.922
H23 0.857 2.183 0.176
H24 -0.792 1.253 -1.248
H25 -2.835 -0.016 -1.440
H26 -2.807 -1.146 2.575
H27 -0.707 0.121 2.875

Forces:
C1 0.014 -0.014 0.004
C2 0.000 -0.024 0.007
O3 0.009 0.019 -0.001
C4 -0.030 -0.003 -0.011
C5 0.016 0.009 -0.014
C6 -0.013 -0.012 0.004
C7 0.023 0.033 -0.016
C8 -0.013 -0.052 0.148
C9 2.927 0.195 5.778
C10 0.057 0.008 0.110
C11 0.066 0.042 0.000
N12 -0.053 -0.034 -0.011
C13 -0.025 -0.024 0.015
C14 0.006 -0.005 0.002
H15 -0.001 0.003 -0.004
H16 -0.015 -0.002 -0.004
H17 -0.002 0.011 -0.001
H18 0.010 -0.007 0.005
H19 0.013 0.008 -0.001
H20 -0.002 -0.001 0.007
H21 0.002 0.002 0.005
H22 0.003 0.009 -0.005
H23 -0.001 -0.006 0.009
H24 0.007 0.013 -0.027
H25 -2.995 -0.179 -5.974
H26 0.007 0.008 -0.012
H27 -0.010 0.001 -0.014

Bond to hydrogen, length, relaxed length, force on H away from its neighbour:
C1–H15 1.085 1.085 0.004
C1–H16 1.090 1.090 0.015
C1–H17 1.090 1.090 -0.011
C4–H18 1.094 1.094 0.013
C4–H19 1.094 1.094 -0.015
C5–H20 1.089 1.089 -0.002
C5–H21 1.091 1.091 0.003
C6–H22 1.091 1.091 0.001
C6–H23 1.088 1.088 -0.011
C8–H24 1.082 1.082 0.030
C9–H25 0.951 1.080 6.685
C13–H26 1.081 1.081 -0.016
C14–H27 1.083 1.083 -0.017

Nc1cccc(/C=C/C(F)(F)F)c1

Energy above the relaxed shape: 1.385 eV

Positions:
N1 1.878 -2.576 1.165
C2 1.538 -1.254 1.094
C3 2.152 -0.221 1.776
C4 1.895 1.066 1.707
C5 0.752 1.517 0.821
C6 0.047 0.528 0.153
C7 -1.100 1.001 -0.716
C8 -1.670 0.233 -1.537
C9 -2.809 0.777 -2.383
F10 -3.928 0.076 -2.215
F11 -3.088 2.060 -2.128
F12 -2.534 0.693 -3.674
C13 0.393 -0.898 0.293
H14 2.360 -2.815 1.936
H15 1.128 -3.223 1.022
H16 3.039 -0.529 2.307
H17 2.364 1.818 2.199
H18 0.504 2.485 0.779
H19 -1.316 2.022 -0.521
H20 -1.495 -0.775 -1.768
H21 -0.156 -1.643 -0.246

Forces:
N1 -0.939 0.291 -2.269
C2 -4.230 0.997 -2.328
C3 2.797 -2.689 0.943
C4 -5.245 2.104 -3.946
C5 3.062 -5.180 2.098
C6 -0.193 -1.155 -0.186
C7 4.151 0.756 4.244
C8 -4.011 -0.503 -3.783
C9 0.501 -0.065 0.514
F10 -0.458 -0.220 0.363
F11 -0.037 -0.042 0.129
F12 0.388 -0.007 -0.853
C13 1.528 2.425 0.923
H14 2.128 -0.944 3.025
H15 -0.248 -0.006 -0.261
H16 0.189 -0.009 0.542
H17 1.673 1.652 1.524
H18 -0.860 3.368 -0.271
H19 -0.590 0.622 -0.357
H20 0.594 -1.129 0.080
H21 -0.198 -0.268 -0.132

Bond to hydrogen, length, relaxed length, force on H away from its neighbour:
N1–H14 0.940 1.006 3.812
N1–H15 1.001 1.006 0.227
C3–H16 1.079 1.082 0.425
C4–H17 1.014 1.080 2.739
C5–H18 1.000 1.081 3.484
C7–H19 1.062 1.082 0.653
C8–H20 1.049 1.081 1.167
C13–H21 1.071 1.081 0.354

O=C(O)[C@H](Cl)Cc1ccc([N+](=O)[O-])cc1

Energy above the relaxed shape: 6.645 eV

Positions:
O1 1.249 0.581 -2.857
C2 0.221 0.923 -2.756
O3 -0.845 0.595 -3.363
C4 -0.127 1.998 -1.695
Cl5 -0.066 3.526 -2.399
C6 0.674 1.795 -0.309
C7 0.302 0.536 0.519
C8 -0.675 0.425 1.081
C9 -1.044 -0.559 1.936
C10 -0.315 -1.662 1.640
N11 -0.633 -3.023 2.437
O12 0.266 -3.937 2.266
O13 -1.550 -2.855 3.180
C14 0.834 -1.707 1.030
C15 1.087 -0.639 0.279
H16 -0.652 -0.223 -4.087
H17 -1.211 1.919 -1.353
H18 0.486 2.684 0.344
H19 1.665 1.915 -0.549
H20 -1.314 1.323 1.577
H21 -1.813 -0.518 2.649
H22 1.467 -2.592 0.850
H23 2.044 -0.675 -0.370

Forces:
O1 12.935 -5.041 -2.086
C2 -9.336 6.040 4.501
O3 -2.645 -4.527 -4.937
C4 -2.447 -2.382 3.468
Cl5 0.750 2.211 -0.790
C6 -2.397 1.233 0.136
C7 19.278 2.298 -15.052
C8 -20.364 4.037 14.625
C9 0.207 -3.375 -0.981
C10 -3.344 -4.143 5.178
N11 4.058 1.974 -2.315
O12 -3.569 1.553 1.297
O13 -0.844 -2.091 1.193
C14 3.467 -2.167 -3.462
C15 3.475 2.367 -1.552
H16 -0.495 3.285 2.799
H17 1.184 -0.361 -0.722
H18 -0.364 -0.546 -0.641
H19 2.607 -0.475 -0.409
H20 1.394 -0.818 -2.410
H21 -0.883 -0.052 0.470
H22 -0.817 0.381 0.680
H23 -1.846 0.596 1.007

Bond to hydrogen, length, relaxed length, force on H away from its neighbour:
O3–H16 1.109 0.968 -4.335
C4–H17 1.139 1.086 -1.318
C6–H18 1.119 1.089 -0.747
C6–H19 1.027 1.088 2.556
C8–H20 1.209 1.083 -2.334
C9–H21 1.049 1.078 0.964
C14–H22 1.103 1.078 -0.886
C15–H23 1.157 1.080 -2.111

C#C[C@H](CCl)CC=O

Energy above the relaxed shape: 0.730 eV

Positions:
C1 -2.406 -0.701 -1.337
C2 -1.469 -0.538 -0.629
C3 -0.340 -0.359 0.233
C4 -0.603 0.861 1.139
Cl5 -0.616 2.475 0.234
C6 0.936 -0.212 -0.648
C7 2.196 -0.277 0.273
O8 2.194 -0.505 1.401
H9 -3.315 -0.800 -2.014
H10 -0.303 -1.194 0.918
H11 0.258 0.997 1.821
H12 -1.464 0.849 1.634
H13 0.977 0.656 -1.213
H14 0.938 -1.043 -1.335
H15 3.124 -0.160 -0.347

Forces:
C1 -3.686 -0.397 -2.776
C2 0.623 -0.129 0.571
C3 0.090 1.715 -0.315
C4 4.852 1.095 -1.906
Cl5 -0.090 -0.902 0.210
C6 0.118 -1.841 3.237
C7 -0.383 0.520 -6.370
O8 0.008 -0.777 4.740
H9 1.995 0.170 1.470
H10 0.500 -0.388 0.120
H11 -0.651 -0.235 -0.231
H12 -3.523 -0.342 1.881
H13 -0.223 1.782 -0.921
H14 0.354 -0.380 -0.226
H15 0.016 0.111 0.515

Bond to hydrogen, length, relaxed length, force on H away from its neighbour:
C1–H9 1.138 1.063 -2.483
C3–H10 1.081 1.093 0.393
C4–H11 1.107 1.083 -0.678
C4–H12 0.993 1.086 3.996
C6–H13 1.036 1.093 1.986
C6–H14 1.078 1.094 0.438
C7–H15 1.122 1.104 -0.260

O=C(CC1CCC1)O/N=C\CO

Energy above the relaxed shape: 1.529 eV

Positions:
O1 1.213 -0.640 1.495
C2 0.583 -0.689 0.418
C3 -0.603 0.145 0.101
C4 -0.974 1.092 1.220
C5 -0.120 2.297 1.424
C6 -1.330 3.151 1.847
C7 -2.163 2.036 1.080
O8 0.978 -1.646 -0.421
N9 0.261 -1.555 -1.745
C10 0.706 -2.476 -2.469
C11 1.900 -3.370 -2.157
O12 3.080 -2.630 -2.023
H13 -1.400 -0.545 -0.093
H14 -0.554 0.706 -0.836
H15 -1.172 0.501 2.198
H16 0.669 2.217 2.304
H17 0.356 2.571 0.599
H18 -1.517 3.107 2.842
H19 -1.350 4.178 1.534
H20 -2.288 2.378 -0.064
H21 -3.097 1.795 1.401
H22 0.172 -2.613 -3.350
H23 2.120 -4.007 -3.106
H24 1.681 -3.984 -1.381
H25 3.005 -2.207 -1.158

Forces:
O1 -1.617 0.053 -2.607
C2 1.877 0.501 3.523
C3 -0.639 0.694 -0.037
C4 -1.023 -1.708 1.706
C5 1.059 -0.571 6.782
C6 0.092 -1.228 -3.592
C7 1.720 2.672 -3.783
O8 -0.235 -0.048 -2.050
N9 -0.176 0.377 1.947
C10 1.487 -0.960 0.776
C11 0.691 0.619 -4.995
O12 -0.057 0.280 0.950
H13 -0.632 -0.528 -0.052
H14 0.524 -0.135 0.028
H15 0.756 0.883 -1.451
H16 -1.224 0.010 -1.960
H17 1.840 1.431 -3.587
H18 -0.377 -0.260 3.000
H19 -0.231 0.343 -0.403
H20 0.330 -0.691 2.292
H21 -2.554 -0.910 1.105
H22 -0.690 0.023 -1.622
H23 -0.731 0.853 1.688
H24 -0.472 -1.846 2.506
H25 0.280 0.145 -0.166

Bond to hydrogen, length, relaxed length, force on H away from its neighbour:
C3–H13 1.072 1.092 0.819
C3–H14 1.093 1.092 -0.070
C4–H15 1.160 1.090 -1.803
C5–H16 1.185 1.086 -2.272
C5–H17 0.991 1.092 4.265
C6–H18 1.013 1.089 3.026
C6–H19 1.074 1.088 0.450
C7–H20 1.201 1.090 -2.415
C7–H21 1.017 1.088 2.911
C10–H22 1.039 1.083 1.726
C11–H23 1.164 1.086 -1.981
C11–H24 1.013 1.093 3.139
O12–H25 0.966 0.962 -0.107